## Calculated bond dissociation enthalpies of O=C=CC=CCCO (isolated molecules, 298.15 K, from a machine-learned potential, ±0.5 kcal/mol)

bond: radicals formed | bond dissociation enthalpy (kcal/mol)
C-H: O=C=CC=[C]CCO + [H] (hydrogen atom) | 109.4
C-C: [CH]=C=O + [CH]=CCCO | 107.4
C-H: O=C=C[C]=CCCO + [H] (hydrogen atom) | 106.2
O-H: [O]CCC=CC=C=O + [H] (hydrogen atom) | 106.2
C-C: [CH]=CC=C=O + [CH2]CO | 103.2
C-O: [CH2]CC=CC=C=O + [OH] (hydroxyl radical) | 96.1
C-H: O=C=[C]C=CCCO + [H] (hydrogen atom) | 95.8
C-H: O=C=CC=CC[CH]O + [H] (hydrogen atom) | 94.9
C-H: O=C=CC=C[CH]CO + [H] (hydrogen atom) | 84.6
C-C: [CH2]C=CC=C=O + [CH2]O | 69.3